Distorted molecules: calculated forces (kJ/mol/nm, ±9) and positions (nm); atoms in the order of the SMILES, hydrogens last

N[C@@H]1COC(=O)[C@H]1Oc1ccccc1

Energy above the relaxed shape: 61.0 kJ/mol

atom  Fx (kJ/mol/nm)  Fy (kJ/mol/nm)  Fz (kJ/mol/nm)  x (nm)   y (nm)   z (nm)
N1    7               -23             45              0.1399   -0.0554  -0.2790
C2    -219            -807            -966            0.0254   -0.1172  -0.2163
C3    -163            7875            6394            -0.0941  -0.1334  -0.3180
O4    -25             -647            -780            -0.2087  -0.1428  -0.2239
C5    354             -64             -411            -0.1794  -0.1050  -0.0971
O6    -59             33              -10             -0.2565  -0.1153  -0.0067
C7    -282            -14             -359            -0.0368  -0.0501  -0.0947
O8    41              -53             -98             0.0358   -0.0799  0.0212
C9    -2              20              8               0.0321   0.0099   0.1251
C10   10              -10             -15             0.1411   0.0058   0.2117
C11   -35             11              -2              0.1461   0.0924   0.3199
C12   -7              -5              -20             0.0431   0.1836   0.3419
C13   37              -16             9               -0.0653  0.1862   0.2552
C14   5               -3              7               -0.0722  0.0991   0.1467
H15   -2              10              -14             0.1234   0.0431   -0.2954
H16   0               16              -5              0.2211   -0.0628  -0.2193
H17   153             25              138             0.0530   -0.2185  -0.1865
H18   139             -1514           -57             -0.1064  -0.0298  -0.3643
H19   65              -4851           -3886           -0.0908  -0.2059  -0.3798
H20   -4              2               16              -0.0420  0.0584   -0.1108
H21   -13             7               4               0.2203   -0.0652  0.1925
H22   15              0               10              0.2307   0.0890   0.3869
H23   -2              -2              0               0.0473   0.2513   0.4259
H24   -10             8               3               -0.1467  0.2552   0.2723
H25   -2              1               -8              -0.1599  0.0978   0.0837

NC(=O)N[C@@H](C(=O)O)c1ccccc1

Energy above the relaxed shape: 40.6 kJ/mol

atom  Fx (kJ/mol/nm)  Fy (kJ/mol/nm)  Fz (kJ/mol/nm)  x (nm)   y (nm)   z (nm)
N1    421             -1786           712             0.2394   -0.2288  0.1866
C2    -2156           -1274           -513            0.1203   -0.1751  0.1552
O3    917             946             177             0.0172   -0.2440  0.1485
N4    -367            863             -264            0.1220   -0.0427  0.1282
C5    -1434           -824            -413            -0.0023  0.0269   0.1091
C6    -1942           -682            38              0.0156   0.1700   0.1537
O7    1015            622             215             0.1187   0.2183   0.1876
O8    776             -1388           -401            -0.1039  0.2362   0.1554
C9    1442            295             2118            -0.0532  0.0258   -0.0381
C10   505             627             -2012           0.0237   0.0838   -0.1344
C11   2754            1194            2026            -0.0229  0.0808   -0.2706
C12   -1925           -700            -802            -0.1374  0.0191   -0.3022
C13   -280            -731            1210            -0.2146  -0.0373  -0.2022
C14   -2055           -1108           -915            -0.1707  -0.0342  -0.0681
H15   -124            889             52              0.2411   -0.3313  0.1838
H16   1038            549             -374            0.3191   -0.1862  0.1488
H17   521             19              193             0.1937   0.0169   0.1640
H18   845             756             -402            -0.0833  -0.0252  0.1687
H19   56              1331            396             -0.0807  0.3224   0.1851
H20   -801            -331            -315            0.1210   0.1309   -0.1084
H21   31              3               -380            0.0395   0.1303   -0.3426
H22   236             98              87              -0.1749  0.0136   -0.4040
H23   190             262             17              -0.3057  -0.0920  -0.2261
H24   333             370             -453            -0.2293  -0.0855  0.0098

C[S@@](=O)[C@@H](CC#N)CC=O

Energy above the relaxed shape: 31.9 kJ/mol

atom  Fx (kJ/mol/nm)  Fy (kJ/mol/nm)  Fz (kJ/mol/nm)  x (nm)   y (nm)   z (nm)
C1    1436            -207            762             0.0867   -0.1021  -0.2034
S2    1037            -2107           1293            -0.0306  -0.1537  -0.0826
O3    -1232           1366            -1325           0.0488   -0.2438  0.0151
C4    -23             -714            325             -0.0579  0.0015   0.0050
C5    621             145             1416            -0.1697  -0.0330  0.1032
C6    -701            1757            1277            -0.2056  0.0874   0.1803
N7    581             -2080           -1410           -0.2309  0.1841   0.2433
C8    -349            1               439             0.0682   0.0524   0.0701
C9    1529            -149            2883            0.1399   0.1572   -0.0070
O10   -1086           1077            -3223           0.1063   0.1987   -0.1109
H11   -515            -189            -216            0.1799   -0.0710  -0.1521
H12   -500            985             -780            0.0481   -0.0208  -0.2577
H13   -183            -214            -27             0.1110   -0.1854  -0.2680
H14   -261            749             -793            -0.0959  0.0700   -0.0665
H15   -433            26              -517            -0.2570  -0.0754  0.0576
H16   37              382             -318            -0.1359  -0.1100  0.1755
H17   -20             161             150             0.0459   0.0946   0.1680
H18   418             -521            82              0.1348   -0.0295  0.0910
H19   -355            -470            -18             0.2298   0.2031   0.0428